**Reaction thermochemistry (computed, gas phase, 298.15 K, ±0.9 kcal/mol)**

reaction	heat of reaction (kcal/mol)
Clc1cccc(OCc2ccccc2)c1 + nitric acid, O[N+](=O)[O-] → O=[N+]([O-])c1ccc(OCc2ccccc2)cc1Cl + water, O	-24.2
Clc1cccc(OCc2ccccc2)c1 + chlorine, ClCl → Clc1cccc(OC(Cl)c2ccccc2)c1 + hydrogen chloride, Cl	-30.6
Clc1cccc(OCc2ccccc2)c1 + chlorine, ClCl → Clc1cccc(OCc2ccccc2)c1Cl + hydrogen chloride, Cl	-25.6
Clc1cccc(OCc2ccccc2)c1 + chlorine, ClCl → Clc1cccc(OCc2ccccc2Cl)c1 + hydrogen chloride, Cl	-29.5
FC(F)(F)COc1cccc(Br)c1 + chlorine, ClCl → FC(F)(F)COc1cccc(Br)c1Cl + hydrogen chloride, Cl	-24.8
FC(F)(F)COc1cccc(Br)c1 + nitric acid, O[N+](=O)[O-] → O=[N+]([O-])c1c(Br)cccc1OCC(F)(F)F + water, O	-19.9
FC(F)(F)COc1cccc(Br)c1 + nitric acid, O[N+](=O)[O-] → O=[N+]([O-])c1ccc(Br)cc1OCC(F)(F)F + water, O	-23.1
FC(F)(F)COc1cccc(Br)c1 + hydrogen chloride, Cl → FC(F)(F)COc1cccc(Cl)c1 + hydrogen bromide, Br	1.1
FC(F)(F)COc1cccc(C(F)(F)F)c1 + chlorine, ClCl → FC(F)(F)COc1cc(C(F)(F)F)ccc1Cl + hydrogen chloride, Cl	-25.6
FC(F)(F)COc1cccc(C(F)(F)F)c1 + nitric acid, O[N+](=O)[O-] → O=[N+]([O-])c1cc(OCC(F)(F)F)cc(C(F)(F)F)c1 + water, O	-27.8
FC(F)(F)COc1cccc(C(F)(F)F)c1 + chlorine, ClCl → FC(F)(F)c1cccc(OC(Cl)C(F)(F)F)c1 + hydrogen chloride, Cl	-26.7
FC(F)(F)COc1cccc(C(F)(F)F)c1 + nitric acid, O[N+](=O)[O-] → O=[N+]([O-])c1c(OCC(F)(F)F)cccc1C(F)(F)F + water, O	-18.1
FC(F)(F)COc1cccc(C2CC2)c1 + hydrogen, [H][H] → CCCc1cccc(OCC(F)(F)F)c1	-35.8
FC(F)(F)COc1cccc(C2CC2)c1 + chlorine, ClCl → FC(F)(F)C(Cl)Oc1cccc(C2CC2)c1 + hydrogen chloride, Cl	-27.0
FC(F)(F)COc1cccc(C2CC2)c1 + methane, C → CC(F)(F)F + COc1cccc(C2CC2)c1	-0.9
FC(F)(F)COc1cccc(C2CC2)c1 + chlorine, ClCl → FC(F)(F)COc1cccc(C2CC2)c1Cl + hydrogen chloride, Cl	-26.7
FC(F)(F)c1cccc(OCBr)c1 + chlorine, ClCl → FC(F)(F)c1cccc(OC(Cl)Br)c1 + hydrogen chloride, Cl	-25.0
FC(F)(F)c1cccc(OCBr)c1 + methane, C → Cc1cccc(OCBr)c1 + fluoroform, FC(F)F	4.8
FC(F)(F)c1cccc(OCBr)c1 + chlorine, ClCl → FC(F)(F)c1ccc(Cl)c(OCBr)c1 + hydrogen chloride, Cl	-26.1
FC(F)(F)c1cccc(OCBr)c1 + nitric acid, O[N+](=O)[O-] → O=[N+]([O-])c1ccc(C(F)(F)F)cc1OCBr + water, O	-22.1
FC(F)(F)c1cccc(OCCl)c1 + nitric acid, O[N+](=O)[O-] → O=[N+]([O-])c1ccc(C(F)(F)F)cc1OCCl + water, O	-22.5
FC(F)(F)c1cccc(OCCl)c1 + methane, C → Cc1cccc(OCCl)c1 + fluoroform, FC(F)F	4.9
FC(F)(F)c1cccc(OCCl)c1 + chlorine, ClCl → FC(F)(F)c1cc(OCCl)ccc1Cl + hydrogen chloride, Cl	-25.5
FC(F)(F)c1cccc(OCCl)c1 + water, O → OCOc1cccc(C(F)(F)F)c1 + hydrogen chloride, Cl	-0.4
FC(F)(F)c1cccc(OCc2ccccc2)c1 + chlorine, ClCl → FC(F)(F)c1cc(Cl)cc(OCc2ccccc2)c1 + hydrogen chloride, Cl	-28.5
FC(F)(F)c1cccc(OCc2ccccc2)c1 + methane, C → Cc1cccc(OCc2ccccc2)c1 + fluoroform, FC(F)F	5.7
FC(F)(F)c1cccc(OCc2ccccc2)c1 + nitric acid, O[N+](=O)[O-] → O=[N+]([O-])c1ccc(C(F)(F)F)cc1OCc1ccccc1 + water, O	-23.6
FC(F)(F)c1cccc(OCc2ccccc2)c1 + nitric acid, O[N+](=O)[O-] → O=[N+]([O-])c1ccc(COc2cccc(C(F)(F)F)c2)cc1 + water, O	-30.1
FCOc1cccc(C(F)(F)F)c1 + nitric acid, O[N+](=O)[O-] → O=[N+]([O-])c1ccc(C(F)(F)F)cc1OCF + water, O	-22.8
FCOc1cccc(C(F)(F)F)c1 + chlorine, ClCl → FCOc1ccc(Cl)c(C(F)(F)F)c1 + hydrogen chloride, Cl	-25.5
FCOc1cccc(C(F)(F)F)c1 + chlorine, ClCl → FC(Cl)Oc1cccc(C(F)(F)F)c1 + hydrogen chloride, Cl	-28.9
FCOc1cccc(C(F)(F)F)c1 + methane, C → Cc1cccc(OCF)c1 + fluoroform, FC(F)F	4.9
FCOc1cccc(Cc2ccccc2)c1 + nitric acid, O[N+](=O)[O-] → O=[N+]([O-])c1cc(Cc2ccccc2)cc(OCF)c1 + water, O	-30.2
FCOc1cccc(Cc2ccccc2)c1 + chlorine, ClCl → FCOc1cccc(Cc2ccc(Cl)cc2)c1 + hydrogen chloride, Cl	-29.4
FCOc1cccc(Cc2ccccc2)c1 + nitric acid, O[N+](=O)[O-] → O=[N+]([O-])c1ccc(OCF)cc1Cc1ccccc1 + water, O	-28.3
FCOc1cccc(Cc2ccccc2)c1 + chlorine, ClCl → FC(Cl)Oc1cccc(Cc2ccccc2)c1 + hydrogen chloride, Cl	-28.9
FCOc1cccc(Cl)c1 + chlorine, ClCl → FCOc1cc(Cl)ccc1Cl + hydrogen chloride, Cl	-26.7
FCOc1cccc(Cl)c1 + nitric acid, O[N+](=O)[O-] → O=[N+]([O-])c1c(Cl)cccc1OCF + water, O	-20.6
FCOc1cccc(Cl)c1 + chlorine, ClCl → FC(Cl)Oc1cccc(Cl)c1 + hydrogen chloride, Cl	-29.0
FCOc1cccc(Cl)c1 + chlorine, ClCl → FCOc1cccc(Cl)c1Cl + hydrogen chloride, Cl	-25.1
FCOc1cccc(S)c1 + chlorine, ClCl → FCOc1cc(S)ccc1Cl + hydrogen chloride, Cl	-26.8
FCOc1cccc(S)c1 + nitric acid, O[N+](=O)[O-] → O=[N+]([O-])c1ccc(S)cc1OCF + water, O	-24.9
FCOc1cccc(S)c1 + chlorine, ClCl → FCOc1cc(S)cc(Cl)c1 + hydrogen chloride, Cl	-28.8
FCOc1cccc(S)c1 + chlorine, ClCl → FC(Cl)Oc1cccc(S)c1 + hydrogen chloride, Cl	-29.0
Fc1cccc(OCC(F)(F)F)c1 + nitric acid, O[N+](=O)[O-] → O=[N+]([O-])c1ccc(F)cc1OCC(F)(F)F + water, O	-23.4
Fc1cccc(OCC(F)(F)F)c1 + chlorine, ClCl → Fc1cccc(OC(Cl)C(F)(F)F)c1 + hydrogen chloride, Cl	-27.1
Fc1cccc(OCC(F)(F)F)c1 + chlorine, ClCl → Fc1cc(OCC(F)(F)F)ccc1Cl + hydrogen chloride, Cl	-26.0
Fc1cccc(OCC(F)(F)F)c1 + methane, C → CC(F)(F)F + COc1cccc(F)c1	-1.4